Calculated positions (Å), a relaxed molecule. Atoms in the order of the SMILES, hydrogens last

atom x y z
C1 0.244 -1.528 3.352
O2 -0.537 -0.993 2.276
C3 0.085 -0.053 1.553
O4 1.209 0.322 1.763
C5 -0.826 0.482 0.475
C6 -0.069 1.291 -0.536
C7 -0.204 1.132 -1.824
C8 -0.302 0.928 -3.119
C9 0.595 -0.033 -3.785
O10 0.549 -0.275 -4.969
H11 1.147 -1.993 2.966
H12 -0.390 -2.262 3.834
H13 0.518 -0.739 4.047
H14 -1.361 -0.343 0.010
H15 -1.574 1.103 0.975
H16 0.620 2.040 -0.164
H17 -1.028 1.446 -3.732
H18 1.325 -0.527 -3.123

Bonds of each atom but hydrogen, with their lengths:
C1: O2 1.433, H11 1.087, H12 1.083, H13 1.087
O2: C1 1.433, C3 1.339
C3: O2 1.339, O4 1.203, C5 1.509
O4: C3 1.203
C5: C3 1.509, C6 1.500, H14 1.088, H15 1.093
C6: C5 1.500, C7 1.305, H16 1.084
C7: C6 1.305, C8 1.315
C8: C7 1.315, C9 1.474, H17 1.082
C9: C8 1.474, O10 1.209, H18 1.102
O10: C9 1.209

Double bonds: C3=O4, C6=C7, C7=C8, C9=O10

SMILES: COC(=O)CC=C=CC=O